**Calculated bond strengths (isolated molecules, 298.15 K, some bonds left out, from a machine-learned potential, ±0.6 kcal/mol)**

Fc1ccccc1Cc1ccccc1:

bond,radicals formed,bond dissociation enthalpy (kcal/mol)
C-F,[F] + [c]1ccccc1Cc1ccccc1,126.6
C-H,Fc1[c]cccc1Cc1ccccc1 + [H],114.7
C-H,Fc1cc[c]cc1Cc1ccccc1 + [H],113.4
C-H,Fc1c[c]ccc1Cc1ccccc1 + [H],113.2
C-H,Fc1ccccc1Cc1cc[c]cc1 + [H],112.9
C-H,Fc1ccc[c]c1Cc1ccccc1 + [H],112.7
C-H,Fc1ccccc1Cc1c[c]ccc1 + [H],112.5
C-H,Fc1ccccc1Cc1[c]cccc1 + [H],112.4
C-C,Fc1[c]cccc1 + [CH2]c1ccccc1,93.1
C-C,[CH2]c1ccccc1F + [c]1ccccc1,90.5
C-H,Fc1ccccc1[CH]c1ccccc1 + [H],85.4

CCC(=N)CCl:

bond,radicals formed,bond dissociation enthalpy (kcal/mol)
C-H,[CH2]CC(=N)CCl + [H],101.3
N-H,CCC(=[N])CCl + [H],91.3
C-C,[CH2]C + N=[C]CCl,90.5
C-H,C[CH]C(=N)CCl + [H],89.9
C-H,CCC(=N)[CH]Cl + [H],88.4
C-C,CC[C]=N + [CH2]Cl,85.4
C-C,[CH3] + [CH2]C(=N)CCl,80.9
C-Cl,[CH2]C(=N)CC + [Cl],74.6

O=C(NCl)NC(F)(F)F:

bond,radicals formed,bond dissociation enthalpy (kcal/mol)
C-F,O=C(NCl)N[C](F)F + [F],125.3
N-H,O=C([N]C(F)(F)F)NCl + [H],112.4
C-N,[NH]C(=O)NCl + F[C](F)F,102.1
N-H,O=C([N]Cl)NC(F)(F)F + [H],94.2
C-N,O=[C]NC(F)(F)F + [NH]Cl,81.1
Cl-N,[NH]C(=O)NC(F)(F)F + [Cl],62.0

C=CNC(C=C)c1ccc(C#N)cc1:

bond,radicals formed,bond dissociation enthalpy (kcal/mol)
C-C,C=CNC(C=C)c1cc[c]cc1 + [C]#N,133.7
C-H,C=CNC(C=C)c1c[c]c(C#N)cc1 + [H],113.5
C-H,C=CNC(C=C)c1[c]cc(C#N)cc1 + [H],113.4
C-H,[CH]=CNC(C=C)c1ccc(C#N)cc1 + [H],112.8
C-H,[CH]=CC(NC=C)c1ccc(C#N)cc1 + [H],110.8
C-H,C=[C]C(NC=C)c1ccc(C#N)cc1 + [H],108.0
C-H,C=[C]NC(C=C)c1ccc(C#N)cc1 + [H],107.5
C-N,[CH]=C + C=CC([NH])c1ccc(C#N)cc1,100.2
N-H,C=C[N]C(C=C)c1ccc(C#N)cc1 + [H],85.8
C-C,C=C[CH]NC=C + N#Cc1cc[c]cc1,81.1
C-C,C=CN[CH]c1ccc(C#N)cc1 + [CH]=C,79.1
C-H,C=CN[C](C=C)c1ccc(C#N)cc1 + [H],73.9
C-N,C=C[NH] + C=C[CH]c1ccc(C#N)cc1,49.6

N#Cc1ccc(C=CC2CC2C#N)cc1:

bond,radicals formed,bond dissociation enthalpy (kcal/mol)
C-C,[C]#N + N#CC1CC1C=Cc1cc[c]cc1,134.0
C-C,N#Cc1ccc(C=CC2[CH]C2)cc1 + [C]#N,130.0
C-C,N#Cc1cc[c]cc1 + [CH]=CC1CC1C#N,118.5
C-H,N#Cc1[c]cc(C=CC2CC2C#N)cc1 + [H],114.6
C-H,N#Cc1c[c]c(C=CC2CC2C#N)cc1 + [H],113.6
C-C,[CH]=Cc1ccc(C#N)cc1 + N#CC1[CH]C1,111.6
C-H,N#Cc1ccc(C=CC2[CH]C2C#N)cc1 + [H],110.1
C-H,N#Cc1ccc(C=[C]C2CC2C#N)cc1 + [H],108.4
C-H,N#C[C]1CC1C=Cc1ccc(C#N)cc1 + [H],104.0
C-H,N#Cc1ccc([C]=CC2CC2C#N)cc1 + [H],103.6
C-H,N#Cc1ccc(C=C[C]2CC2C#N)cc1 + [H],92.2

CC(C)c1ccc2c(CN)c[nH]c2c1:

bond,radicals formed,bond dissociation enthalpy (kcal/mol)
C-H,CC(C)c1ccc2c(CN)[c][nH]c2c1 + [H],119.1
C-H,CC(C)c1[c]c2[nH]cc(CN)c2cc1 + [H],113.0
C-H,CC(C)c1[c]cc2c(CN)c[nH]c2c1 + [H],112.3
C-H,CC(C)c1c[c]c2c(CN)c[nH]c2c1 + [H],112.3
C-C,CC(C)c1ccc2[c]c[nH]c2c1 + [CH2]N,102.5
C-H,[CH2]C(C)c1ccc2c(CN)c[nH]c2c1 + [H],101.5
C-C,C[CH]C + NCc1c[nH]c2c[c]ccc12,100.7
N-H,CC(C)c1ccc2c(C[NH])c[nH]c2c1 + [H],100.2
N-H,CC(C)c1ccc2c(c1)[N]C=C2CN + [H],89.9
C-H,C[C](C)c1ccc2c(CN)c[nH]c2c1 + [H],86.5
C-H,CC(C)c1ccc2c([CH]N)c[nH]c2c1 + [H],82.2
C-C,[CH3] + C[CH]c1ccc2c(CN)c[nH]c2c1,75.7
C-N,[CH2]c1c[nH]c2cc(C(C)C)ccc12 + [NH2],72.6

O=[N+]([O-])c1cccc(Br)c1:

bond,radicals formed,bond dissociation enthalpy (kcal/mol)
C-H,O=[N+]([O-])c1[c]c(Br)ccc1 + [H],116.9
C-H,O=[N+]([O-])c1[c]ccc(Br)c1 + [H],116.2
C-H,O=[N+]([O-])c1cc[c]c(Br)c1 + [H],114.7
C-H,O=[N+]([O-])c1c[c]cc(Br)c1 + [H],113.6
C-Br,O=[N+]([O-])c1c[c]ccc1 + [Br],81.4
C-N,O=[N+][O-] + Brc1c[c]ccc1,72.1

NCC(NC(=O)c1ccccc1)C(N)=O:

bond,radicals formed,bond dissociation enthalpy (kcal/mol)
N-H,[NH]C(=O)C(CN)NC(=O)c1ccccc1 + [H],116.4
C-H,NCC(NC(=O)c1cc[c]cc1)C(N)=O + [H],112.9
C-H,NCC(NC(=O)c1c[c]ccc1)C(N)=O + [H],112.8
C-H,NCC(NC(=O)c1[c]cccc1)C(N)=O + [H],111.4
N-H,NCC([N]C(=O)c1ccccc1)C(N)=O + [H],110.3
C-N,NCC([C]=O)NC(=O)c1ccccc1 + [NH2],104.8
C-C,NCC(N[C]=O)C(N)=O + [c]1ccccc1,103.5
N-H,[NH]CC(NC(=O)c1ccccc1)C(N)=O + [H],102.0
C-N,[NH]C(CN)C(N)=O + O=[C]c1ccccc1,100.0
C-N,NC[CH]C(N)=O + [NH]C(=O)c1ccccc1,96.1
C-H,N[CH]C(NC(=O)c1ccccc1)C(N)=O + [H],94.3
C-N,[NH2] + [CH2]C(NC(=O)c1ccccc1)C(N)=O,91.5
C-H,NC[C](NC(=O)c1ccccc1)C(N)=O + [H],88.5
C-C,NC[CH]NC(=O)c1ccccc1 + N[C]=O,85.0
C-C,[CH2]N + NC(=O)[CH]NC(=O)c1ccccc1,73.1